## Reaction thermochemistry, computed (gas phase, 298.15 K, from a machine-learned potential, ±0.04 eV)

{"reaction": "COC(=O)CBc1ccc(C(F)(F)F)cc1 + C (methane) → CCBc1ccc(C(F)(F)F)cc1 + COC=O (methyl formate)", "type": "exchange of groups with methane", "delta_h_ev": 0.501, "delta_g_ev": 0.390}